Vibrations (computed, isolated molecules, harmonic):

C#Cc1ccc(S)c(C(N)=O)c1C#CC, C12H9NOS:

Harmonic vibrations (cm^-1): 19, 43, 50, 75, 81, 120, 125, 206, 222, 240, 257, 303, 320, 341, 358, 373, 398, 410, 434, 465, 475, 519, 572, 598, 618, 626, 640, 661, 688, 749, 791, 816, 843, 912, 944, 979, 1030, 1052, 1057, 1121, 1167, 1185, 1248, 1265, 1287, 1384, 1417, 1439, 1485, 1488, 1490, 1588, 1613, 1634, 1737, 2165, 2302, 2678, 3049, 3123, 3127, 3191, 3210, 3462, 3586, 3720
Zero-point energy: 452 kJ/mol
Entropy at 298.15 K (vibrations below 60 cm^-1 counted as 60): 522.9 J/(mol K)
Rotational constants (GHz): 0.744, 0.440, 0.286

Cl[C@@H]1CC[C@@H]2[C@@H]3COCC[C@H]3C[C@]12Br, C11H16BrClO:

Harmonic vibrations (cm^-1): 60, 96, 126, 161, 174, 219, 224, 248, 286, 320, 352, 367, 389, 446, 469, 497, 524, 582, 628, 691, 708, 793, 799, 808, 867, 889, 908, 926, 936, 968, 985, 1001, 1021, 1042, 1045, 1086, 1108, 1129, 1138, 1158, 1166, 1167, 1195, 1206, 1214, 1244, 1264, 1277, 1286, 1294, 1312, 1319, 1328, 1329, 1336, 1348, 1356, 1374, 1389, 1399, 1417, 1425, 1484, 1487, 1490, 1501, 1505, 1510, 2978, 2985, 3008, 3022, 3033, 3046, 3059, 3065, 3084, 3085, 3100, 3112, 3116, 3127, 3129, 3152
Zero-point energy: 675 kJ/mol
Entropy at 298.15 K (vibrations below 60 cm^-1 counted as 60): 462.1 J/(mol K)
Rotational constants (GHz): 0.658, 0.343, 0.293

Cl[C@@H]1CC[C@@H]2[C@H]3COCC[C@@H]3C[C@]12Br, C11H16BrClO:

Harmonic vibrations (cm^-1): 48, 96, 104, 147, 165, 209, 226, 245, 295, 309, 357, 373, 406, 429, 482, 493, 502, 581, 587, 634, 733, 793, 828, 856, 870, 879, 922, 942, 950, 979, 982, 1001, 1022, 1035, 1077, 1090, 1110, 1130, 1136, 1155, 1160, 1176, 1194, 1209, 1217, 1230, 1250, 1271, 1291, 1294, 1301, 1320, 1331, 1332, 1344, 1345, 1354, 1364, 1384, 1400, 1418, 1424, 1484, 1488, 1497, 1502, 1507, 1510, 2975, 2982, 2989, 3004, 3033, 3036, 3051, 3058, 3085, 3085, 3096, 3102, 3104, 3113, 3128, 3129
Zero-point energy: 674 kJ/mol
Entropy at 298.15 K (vibrations below 60 cm^-1 counted as 60): 465.2 J/(mol K)
Rotational constants (GHz): 0.681, 0.329, 0.290

Cl[C@@H]1CC[C@@H]2[C@H]3COCC[C@H]3C[C@@]12Br, C11H16BrClO:

Harmonic vibrations (cm^-1): 59, 97, 110, 138, 164, 176, 196, 229, 241, 344, 361, 382, 415, 445, 478, 487, 567, 571, 605, 653, 704, 776, 791, 849, 854, 891, 918, 945, 950, 966, 985, 1000, 1018, 1042, 1056, 1069, 1076, 1115, 1133, 1161, 1170, 1203, 1205, 1232, 1241, 1256, 1261, 1272, 1278, 1296, 1299, 1321, 1323, 1330, 1338, 1350, 1353, 1368, 1390, 1394, 1422, 1432, 1484, 1489, 1491, 1499, 1510, 1512, 2977, 2980, 2983, 3029, 3038, 3053, 3062, 3070, 3075, 3082, 3082, 3090, 3109, 3116, 3132, 3136
Zero-point energy: 674 kJ/mol
Entropy at 298.15 K (vibrations below 60 cm^-1 counted as 60): 467.2 J/(mol K)
Rotational constants (GHz): 0.842, 0.317, 0.303